## Calculated conformers of CN[C@@H]1CC[C@@]2(NS(=O)(=O)[C@@H]3C[C@H]([N+](=O)[O-])CCCS3)C[C@@H]2N1 (isolated molecules, atoms numbered as in the SMILES, hydrogens last, ±0.4 kJ/mol)

conformer,shape,energy above the lowest (kJ/mol)
1,C1-N2-C3-C4 -65°; C5-C6-N7-S8 107°; C6-N7-S8-O9 120°; N7-S8-C11-C12 81°; C12-C13-N14-O15 -171°; N2 on C3 equatorial; N7 on C6 axial; C21 on C6 equatorial; C21 on C22 equatorial,0.0
2,C1-N2-C3-C4 75°; C5-C6-N7-S8 70°; C6-N7-S8-O9 -30°; N7-S8-C11-C12 65°; C12-C13-N14-O15 -172°; N2 on C3 equatorial; N7 on C6 axial; C21 on C6 equatorial; C21 on C22 equatorial,4.7
3,C1-N2-C3-C4 -161°; C5-C6-N7-S8 101°; C6-N7-S8-O9 -180°; N7-S8-C11-C12 -58°; C12-C13-N14-O15 148°,7.4
4,C1-N2-C3-C4 74°; C5-C6-N7-S8 60°; C6-N7-S8-O9 33°; N7-S8-C11-C12 -171°; C12-C13-N14-O15 7°; N2 on C3 equatorial; N7 on C6 axial; C21 on C6 equatorial; C21 on C22 equatorial,13.8
5,C1-N2-C3-C4 74°; C5-C6-N7-S8 92°; C6-N7-S8-O9 24°; N7-S8-C11-C12 -177°; C12-C13-N14-O15 133°,14.5